## Geometry and vibrations, calculated (isolated molecules, Å, at the energy minimum)

### CCN(C)c1c(OC)ccc(OC)c1F, C11H16FNO2

31
CCN(C)c1c(OC)ccc(OC)c1F
C 1.511 3.319 -1.038
C 0.447 2.242 -1.152
N 0.081 1.684 0.146
C -0.738 2.563 0.959
C -0.185 0.309 0.166
C 0.886 -0.597 -0.046
O 2.093 -0.016 -0.291
C 3.193 -0.886 -0.453
C 0.677 -1.962 0.012
C -0.592 -2.482 0.300
C -1.657 -1.627 0.507
O -2.937 -1.996 0.776
C -3.184 -3.386 0.823
C -1.431 -0.247 0.411
F -2.500 0.552 0.550
H 1.770 3.696 -2.027
H 2.403 2.907 -0.571
H 1.168 4.164 -0.443
H 0.822 1.431 -1.772
H -0.448 2.644 -1.646
H -1.670 2.864 0.468
H -0.165 3.458 1.193
H -0.985 2.069 1.895
H 4.056 -0.249 -0.620
H 3.354 -1.491 0.441
H 3.056 -1.545 -1.314
H 1.493 -2.649 -0.141
H -0.721 -3.551 0.354
H -2.608 -3.864 1.618
H -2.947 -3.861 -0.131
H -4.244 -3.494 1.028

Harmonic vibrations (cm^-1): 27, 61, 75, 93, 102, 152, 177, 192, 209, 235, 254, 262, 281, 282, 308, 328, 360, 364, 381, 406, 420, 492, 534, 563, 642, 665, 687, 730, 760, 791, 798, 844, 898, 962, 986, 1040, 1097, 1117, 1127, 1136, 1161, 1182, 1184, 1185, 1210, 1218, 1231, 1256, 1293, 1297, 1306, 1368, 1382, 1401, 1423, 1463, 1476, 1480, 1492, 1496, 1505, 1505, 1506, 1514, 1517, 1517, 1520, 1533, 1543, 1636, 1662, 2962, 3001, 3016, 3018, 3044, 3083, 3085, 3087, 3109, 3122, 3133, 3140, 3151, 3159, 3218, 3232
Zero-point energy: 162.8 kcal/mol
Entropy at 298.15 K (vibrations below 60 cm^-1 counted as 60): 521.5 J/(mol K)
Rotational constants (GHz): 0.902, 0.441, 0.311

### CCN(C)c1cc(Br)ccc1/C=N/c1cccc2cncnc12, C18H17BrN4

40
CCN(C)c1cc(Br)ccc1/C=N/c1cccc2cncnc12
C 1.592 2.271 -0.732
C 0.387 1.746 -1.490
N 0.703 0.557 -2.295
C 1.499 0.891 -3.461
C -0.390 -0.300 -2.535
C -0.890 -0.506 -3.826
C -1.969 -1.354 -4.024
Br -2.617 -1.602 -5.781
C -2.593 -2.010 -2.972
C -2.087 -1.819 -1.696
C -0.988 -0.993 -1.461
C -0.415 -0.917 -0.115
N -1.003 -1.441 0.892
C -0.402 -1.309 2.149
C -0.215 -2.431 2.930
C 0.351 -2.352 4.217
C 0.703 -1.138 4.751
C 0.489 0.032 3.993
C 0.798 1.327 4.471
N 0.584 2.420 3.779
C 0.034 2.236 2.549
N -0.285 1.103 1.975
C -0.058 -0.033 2.692
H 1.303 3.133 -0.132
H 1.985 1.506 -0.063
H 2.391 2.589 -1.399
H -0.017 2.531 -2.146
H -0.395 1.489 -0.779
H 1.754 -0.015 -4.005
H 0.988 1.585 -4.142
H 2.424 1.360 -3.137
H -0.458 0.001 -4.674
H -3.434 -2.662 -3.151
H -2.520 -2.335 -0.851
H 0.556 -0.433 -0.025
H -0.510 -3.389 2.525
H 0.499 -3.260 4.784
H 1.132 -1.062 5.741
H 1.232 1.442 5.459
H -0.160 3.141 1.988

Harmonic vibrations (cm^-1): 20, 35, 40, 52, 77, 104, 110, 126, 138, 162, 171, 189, 211, 244, 277, 284, 289, 313, 333, 357, 374, 381, 394, 426, 455, 476, 495, 505, 558, 565, 577, 597, 610, 628, 663, 679, 739, 754, 780, 790, 806, 826, 832, 838, 872, 881, 904, 922, 928, 948, 983, 992, 1004, 1010, 1026, 1071, 1092, 1101, 1110, 1115, 1118, 1128, 1156, 1178, 1185, 1219, 1224, 1230, 1267, 1282, 1292, 1300, 1313, 1327, 1361, 1394, 1398, 1407, 1419, 1422, 1425, 1440, 1462, 1491, 1493, 1501, 1509, 1512, 1517, 1524, 1525, 1602, 1613, 1621, 1632, 1652, 1678, 2961, 2968, 3045, 3099, 3103, 3108, 3123, 3128, 3146, 3151, 3183, 3184, 3194, 3200, 3207, 3218, 3229
Zero-point energy: 199.1 kcal/mol
Entropy at 298.15 K (vibrations below 60 cm^-1 counted as 60): 616.5 J/(mol K)
Rotational constants (GHz): 0.472, 0.091, 0.080